# Calculated geometry and vibrations (isolated molecules, Å, at the energy minimum)

## C=C[C@@H]1C[C@H](c2ccccc2)CO1, C12H14O

Vibrational wavenumbers, cm⁻¹: 25, 34, 79, 117, 167, 223, 276, 306, 326, 364, 410, 468, 542, 558, 625, 635, 674, 714, 749, 767, 780, 862, 869, 930, 943, 947, 957, 990, 992, 1006, 1013, 1017, 1020, 1050, 1063, 1074, 1105, 1115, 1172, 1179, 1201, 1214, 1228, 1261, 1267, 1292, 1313, 1318, 1341, 1352, 1366, 1383, 1390, 1472, 1488, 1499, 1517, 1533, 1631, 1653, 1700, 2983, 2996, 3066, 3074, 3122, 3125, 3145, 3157, 3169, 3173, 3185, 3194, 3206, 3240
Zero-point energy: 606.5 kJ/mol
Entropy at 298.15 K (vibrations below 60 cm^-1 counted as 60): 441.2 J/(mol K)
Rotational constants (GHz): 1.985, 0.425, 0.398

27
C=C[C@@H]1C[C@H](c2ccccc2)CO1
C 3.9881 -0.5355 -1.8229
C 2.8387 -0.0722 -1.3378
C 2.0976 -0.7074 -0.2138
C 0.6779 -1.1702 -0.5754
C -0.1497 -0.9215 0.7103
C -1.3264 -0.0067 0.4901
C -1.1340 1.3007 0.0325
C -2.2151 2.1517 -0.1543
C -3.5093 1.7109 0.1106
C -3.7110 0.4149 0.5668
C -2.6245 -0.4358 0.7550
C 0.9043 -0.3136 1.6573
O 1.8981 0.2524 0.8200
H 4.4646 -1.4068 -1.3933
H 4.4814 -0.0584 -2.6567
H 2.3722 0.8074 -1.7683
H 2.6780 -1.5492 0.1861
H 0.2898 -0.5656 -1.3944
H 0.6627 -2.2117 -0.8900
H -0.5159 -1.8622 1.1209
H -0.1288 1.6504 -0.1668
H -2.0490 3.1603 -0.5063
H -4.3500 2.3737 -0.0368
H -4.7114 0.0638 0.7780
H -2.7877 -1.4444 1.1131
H 1.3494 -1.0976 2.2807
H 0.5100 0.4730 2.2954

## C[C@@H](CS(N)(=O)=O)[C@@]12CC[C@@H]1CCNC2, C10H20N2O2S

Vibrational wavenumbers, cm⁻¹: 15, 48, 82, 97, 154, 170, 180, 193, 223, 235, 266, 283, 313, 353, 363, 386, 410, 417, 468, 476, 494, 522, 552, 624, 635, 649, 717, 782, 796, 816, 851, 886, 892, 903, 909, 926, 948, 963, 986, 1005, 1040, 1058, 1070, 1078, 1100, 1102, 1136, 1157, 1163, 1173, 1183, 1199, 1214, 1226, 1247, 1259, 1262, 1271, 1305, 1311, 1340, 1353, 1375, 1378, 1384, 1389, 1403, 1421, 1430, 1438, 1480, 1484, 1486, 1500, 1505, 1507, 1513, 1521, 1592, 2940, 2942, 3026, 3028, 3041, 3043, 3054, 3065, 3074, 3080, 3083, 3089, 3107, 3111, 3125, 3141, 3144, 3532, 3537, 3650
Zero-point energy: 806.6 kJ/mol
Entropy at 298.15 K (vibrations below 60 cm^-1 counted as 60): 509.6 J/(mol K)
Rotational constants (GHz): 0.940, 0.344, 0.315

35
C[C@@H](CS(N)(=O)=O)[C@@]12CC[C@@H]1CCNC2
C 1.6580 -1.2553 -1.4916
C 0.4981 -0.3512 -1.0807
C -0.8074 -1.1197 -0.8705
S -1.4765 -1.7492 -2.3854
N -2.9411 -2.3341 -1.9011
O -0.7007 -2.8698 -2.8209
O -1.7163 -0.6374 -3.2540
C 0.8406 0.4899 0.1522
C 2.0029 1.4956 -0.0512
C 1.1870 2.5473 0.7294
C -0.0824 1.7147 0.4430
C -1.1620 1.5916 1.5069
C -0.7230 0.7044 2.6617
N -0.2148 -0.5520 2.1208
C 1.0520 -0.3242 1.4320
H 1.8013 -2.0703 -0.7816
H 1.4823 -1.7052 -2.4652
H 2.5823 -0.6798 -1.5400
H 0.3210 0.3638 -1.8903
H -1.5827 -0.4715 -0.4662
H -0.6931 -1.9662 -0.1957
H -3.0035 -3.3250 -2.0842
H -3.6949 -1.8158 -2.3284
H 2.9806 1.2143 0.3381
H 2.1016 1.7676 -1.1022
H 1.4392 2.5501 1.7895
H 1.2008 3.5712 0.3633
H -0.5216 2.0493 -0.5001
H -2.0630 1.1564 1.0703
H -1.4299 2.5848 1.8757
H -1.5703 0.4934 3.3128
H 0.0403 1.2197 3.2652
H -0.0722 -1.2132 2.8721
H 1.7603 0.2123 2.0817
H 1.5069 -1.2864 1.1946

## C[C@@H](CS(N)(=O)=O)[C@@]12CC[C@H]1CCNC2, C10H20N2O2S

Vibrational wavenumbers, cm⁻¹: 31, 74, 91, 144, 176, 187, 207, 224, 256, 280, 293, 330, 349, 365, 376, 411, 428, 445, 464, 490, 504, 519, 551, 561, 638, 677, 715, 773, 778, 811, 853, 875, 885, 901, 909, 918, 949, 971, 990, 1003, 1029, 1047, 1083, 1098, 1110, 1128, 1134, 1147, 1171, 1177, 1188, 1190, 1205, 1224, 1232, 1248, 1265, 1279, 1281, 1317, 1327, 1340, 1348, 1372, 1387, 1411, 1415, 1416, 1446, 1462, 1479, 1485, 1497, 1506, 1510, 1519, 1522, 1527, 1592, 2951, 2963, 2979, 3038, 3050, 3054, 3067, 3080, 3082, 3086, 3088, 3101, 3110, 3115, 3130, 3134, 3166, 3490, 3532, 3614
Zero-point energy: 809.6 kJ/mol
Entropy at 298.15 K (vibrations below 60 cm^-1 counted as 60): 493.0 J/(mol K)
Rotational constants (GHz): 0.952, 0.383, 0.338

35
C[C@@H](CS(N)(=O)=O)[C@@]12CC[C@H]1CCNC2
C -2.2316 -0.2677 -0.1379
C -0.8560 0.2962 0.2119
C -1.0059 1.2044 1.4513
S -1.0929 2.9153 1.0143
N 0.4443 3.1791 0.4756
O -2.0448 3.0442 -0.0475
O -1.2284 3.7127 2.1922
C 0.3096 -0.6894 0.4397
C -0.0560 -1.7965 1.4653
C -0.4656 -2.7136 0.2676
C 0.4655 -1.8243 -0.5840
C 0.5274 -1.3398 -2.0141
C 1.7785 -0.4448 -2.0322
N 1.7519 0.5852 -0.9792
C 1.6217 0.0869 0.4045
H -2.6319 -0.8849 0.6673
H -2.9136 0.5677 -0.2926
H -2.2145 -0.8597 -1.0505
H -0.5551 0.9171 -0.6315
H -0.1876 1.1150 2.1627
H -1.9411 1.0162 1.9804
H 0.5874 2.8561 -0.4748
H 0.6732 4.1570 0.5947
H -0.8202 -1.5591 2.2050
H 0.8248 -2.1875 1.9748
H -0.1922 -3.7642 0.3373
H -1.5200 -2.6359 0.0289
H 1.4606 -2.2400 -0.3797
H 0.6582 -2.1457 -2.7379
H -0.3567 -0.7691 -2.2986
H 2.6526 -1.1037 -1.9262
H 1.8687 0.0720 -2.9873
H 2.5965 1.1365 -1.0506
H 2.4390 -0.5904 0.6880
H 1.6541 0.9549 1.0632